Conformers (calculated, isolated molecules, atoms numbered as in the SMILES, hydrogens last, from a machine-learned potential, ±0.1 kcal/mol):

OCc1cc2c(NO)nncc2cc1S:

conformer  shape                                                                                                                            ΔE (kcal/mol)
1          H16-O1-C2-C3 -58°; O1-C2-C3-C4 117°; C5-C6-N7-O8 -173°; C6-N7-O8-H21 -4°; C13-C14-S15-H24 -152°; hydrogen bond O8-H···N9 1.87 Å  0.00
2          H16-O1-C2-C3 -179°; O1-C2-C3-C4 -112°; C5-C6-N7-O8 173°; C6-N7-O8-H21 4°; C13-C14-S15-H24 147°; hydrogen bond O8-H···N9 1.87 Å   0.94
3          H16-O1-C2-C3 -57°; O1-C2-C3-C4 115°; C5-C6-N7-O8 -60°; C6-N7-O8-H21 139°; C13-C14-S15-H24 -150°                                  1.30
4          H16-O1-C2-C3 67°; O1-C2-C3-C4 104°; C5-C6-N7-O8 173°; C6-N7-O8-H21 4°; C13-C14-S15-H24 -16°; hydrogen bond O8-H···N9 1.87 Å      1.60
5          H16-O1-C2-C3 180°; O1-C2-C3-C4 0°; C5-C6-N7-O8 -61°; C6-N7-O8-H21 132°; C13-C14-S15-H24 0°                                       2.50

CC[C@@H]1CN(F)CCO1:

conformer  shape                                                        ΔE (kcal/mol)
1          C1-C2-C3-C4 -177°; C2 on C3 equatorial; F6 on N5 equatorial  0.00
2          C1-C2-C3-C4 -64°; C2 on C3 equatorial; F6 on N5 equatorial   0.52
3          C1-C2-C3-C4 62°; C2 on C3 equatorial; F6 on N5 equatorial    0.85
4          C1-C2-C3-C4 -176°; C2 on C3 equatorial; F6 on N5 axial       1.20
5          C1-C2-C3-C4 63°; C2 on C3 equatorial; F6 on N5 axial         2.14